**Calculated isomers (gas phase, 298.15 K)**

C13H15NO3 (±0.7 kcal/mol)

{"isomer": "CC(=O)NC(=O)/C=C\\[C@H](O)Cc1ccccc1", "enthalpy_above_the_lowest_of_these_kcal_per_mol": 0.0}
{"isomer": "N#Cc1ccc(CC(=O)C[C@H](O)CCO)cc1", "enthalpy_above_the_lowest_of_these_kcal_per_mol": 13.7}
{"isomer": "Nc1ccc([C@H](O)[C@@H](O)Cc2ccco2)cc1", "enthalpy_above_the_lowest_of_these_kcal_per_mol": 17.8}
{"isomer": "COc1ccc(CC(=O)C[C@H](O)CC#N)cc1", "enthalpy_above_the_lowest_of_these_kcal_per_mol": 20.3}
{"isomer": "COc1ccc([C@H](O)CC(=O)CCC#N)cc1", "enthalpy_above_the_lowest_of_these_kcal_per_mol": 21.1}
{"isomer": "COc1ccc(C[C@](N)(O)c2ccco2)cc1", "enthalpy_above_the_lowest_of_these_kcal_per_mol": 26.6}

C9H16O2 (±0.2 kcal/mol)

{"isomer": "O[C@]12CCCC[C@H]1CCOC2", "enthalpy_above_the_lowest_of_these_kcal_per_mol": 0.0}
{"isomer": "O[C@]12CCCC[C@@H]1CCOC2", "enthalpy_above_the_lowest_of_these_kcal_per_mol": 3.7}

C4H6BBrO4 (±0.5 kcal/mol)

{"isomer": "O=C(Br)CCC(=O)B(O)O", "enthalpy_above_the_lowest_of_these_kcal_per_mol": 0.0}
{"isomer": "O=C(/C=C(\\O)B(O)O)CBr", "enthalpy_above_the_lowest_of_these_kcal_per_mol": 1.5}
{"isomer": "O=C(CBr)C(=O)CB(O)O", "enthalpy_above_the_lowest_of_these_kcal_per_mol": 2.6}

C8H6FNO2 (±0.2 kcal/mol)

{"isomer": "O=C(O)/C=C/c1cc(F)ccn1", "enthalpy_above_the_lowest_of_these_kcal_per_mol": 0.0}
{"isomer": "O=C(O)/C=C\\c1cc(F)ccn1", "enthalpy_above_the_lowest_of_these_kcal_per_mol": 2.3}

C10H17F3N2O2 (±0.3 kcal/mol)

{"isomer": "C=CON[C@H]1CN(C)CCC[C@@H]1OC(F)(F)F", "enthalpy_above_the_lowest_of_these_kcal_per_mol": 0.0}
{"isomer": "C=CON[C@H]1CN(C)CCC[C@H]1OC(F)(F)F", "enthalpy_above_the_lowest_of_these_kcal_per_mol": 1.6}

C13H15ClO (±0.2 kcal/mol)

{"isomer": "C=C[C@H](O/C=C\\CCl)c1ccc(C)cc1", "enthalpy_above_the_lowest_of_these_kcal_per_mol": 0.0}
{"isomer": "C=C[C@H](O/C=C/CCl)c1ccc(C)cc1", "enthalpy_above_the_lowest_of_these_kcal_per_mol": 0.1}

C17H22N4O (±0.3 kcal/mol)

{"isomer": "CN[C@]1(OC)CCNC[C@@H]1/N=C/c1cccc2ncccc12", "enthalpy_above_the_lowest_of_these_kcal_per_mol": 0.0}
{"isomer": "CN[C@]1(OC)CCNC[C@H]1/N=C/c1cccc2ncccc12", "enthalpy_above_the_lowest_of_these_kcal_per_mol": 2.3}
{"isomer": "CN[C@]1(OC)CCNC[C@@H]1/N=C\\c1cccc2ncccc12", "enthalpy_above_the_lowest_of_these_kcal_per_mol": 3.7}
{"isomer": "CN[C@]1(OC)CCNC[C@H]1/N=C\\c1cccc2ncccc12", "enthalpy_above_the_lowest_of_these_kcal_per_mol": 6.1}

C12H13NO4 (±0.7 kcal/mol)

{"isomer": "Nc1ccc(C(=O)CCC(=O)CC(=O)O)cc1", "enthalpy_above_the_lowest_of_these_kcal_per_mol": 0.0}
{"isomer": "CO[C@](O)(CC(=O)O)Cc1ccc(C#N)cc1", "enthalpy_above_the_lowest_of_these_kcal_per_mol": 11.7}
{"isomer": "COc1ccc(C(=O)CCC(=O)C(N)=O)cc1", "enthalpy_above_the_lowest_of_these_kcal_per_mol": 16.7}
{"isomer": "C=C[C@H](OC(=O)CC(N)=O)Oc1ccccc1", "enthalpy_above_the_lowest_of_these_kcal_per_mol": 20.7}
{"isomer": "C=C(C)CC(=O)OCc1ccc([N+](=O)[O-])cc1", "enthalpy_above_the_lowest_of_these_kcal_per_mol": 86.3}
{"isomer": "C=C[C@H](OC)O/C=C\\c1ccc([N+](=O)[O-])cc1", "enthalpy_above_the_lowest_of_these_kcal_per_mol": 121.1}